Enthalpies of homolysis, calculated (gas phase, 298.15 K, machine-learned potential, ±2 kJ/mol)

BrC1CCC(Cc2ccccc2)CC1:

bond,radicals formed,enthalpy of homolysis (kJ/mol)
C-Br,[Br] + [CH]1CCC(Cc2ccccc2)CC1,302.9
C-C,BrC1CC[CH]CC1 + [CH2]c1ccccc1,325.0
C-H,BrC1CCC([CH]c2ccccc2)CC1 + [H],371.6
C-H,BrC1[CH]CC(Cc2ccccc2)CC1 + [H],401.7
C-H,Br[C]1CCC(Cc2ccccc2)CC1 + [H],408.4
C-H,BrC1CC[C](Cc2ccccc2)CC1 + [H],408.6
C-H,BrC1C[CH]C(Cc2ccccc2)CC1 + [H],416.1
C-C,[CH2]C1CCC(Br)CC1 + [c]1ccccc1,432.9
C-H,BrC1CCC(Cc2[c]cccc2)CC1 + [H],470.2
C-H,BrC1CCC(Cc2c[c]ccc2)CC1 + [H],470.7
C-H,BrC1CCC(Cc2cc[c]cc2)CC1 + [H],472.5

C#CC1CCC(C#CC)CC1:

bond,radicals formed,enthalpy of homolysis (kJ/mol)
C-H,C#CC1CC[C](C#CC)CC1 + [H],365.7
C-H,C#C[C]1CCC(C#CC)CC1 + [H],366.0
C-H,C#CC1CCC(C#C[CH2])CC1 + [H],379.8
C-H,C#CC1C[CH]C(C#CC)CC1 + [H],418.4
C-H,C#CC1[CH]CC(C#CC)CC1 + [H],418.4
C-C,C#CC1CC[CH]CC1 + [C]#CC,517.8
C-C,[C]#C + CC#CC1CC[CH]CC1,521.7
C-C,[C]#CC1CCC(C#C)CC1 + [CH3],522.7
C-H,[C]#CC1CCC(C#CC)CC1 + [H],555.9

C#CC1CCC(C(=O)O)CC1:

bond,radicals formed,enthalpy of homolysis (kJ/mol)
C-H,C#C[C]1CCC(C(=O)O)CC1 + [H],366.5
C-H,C#CC1CC[C](C(=O)O)CC1 + [H],381.0
C-C,C#CC1CC[CH]CC1 + O=[C]O,384.7
C-H,C#CC1C[CH]C(C(=O)O)CC1 + [H],417.3
C-H,C#CC1[CH]CC(C(=O)O)CC1 + [H],418.9
C-O,C#CC1CCC([C]=O)CC1 + [OH],457.0
O-H,C#CC1CCC(C([O])=O)CC1 + [H],458.4
C-C,[C]#C + O=C(O)C1CC[CH]CC1,521.1
C-H,[C]#CC1CCC(C(=O)O)CC1 + [H],557.2

C#CC1CCC(C(C)C)CC1:

bond,radicals formed,enthalpy of homolysis (kJ/mol)
C-C,C#CC1CC[CH]CC1 + C[CH]C,358.5
C-C,C#CC1CCC([CH]C)CC1 + [CH3],363.8
C-H,C#C[C]1CCC(C(C)C)CC1 + [H],365.7
C-H,C#CC1CCC([C](C)C)CC1 + [H],403.4
C-H,C#CC1CC[C](C(C)C)CC1 + [H],406.4
C-H,C#CC1C[CH]C(C(C)C)CC1 + [H],412.8
C-H,C#CC1[CH]CC(C(C)C)CC1 + [H],419.0
C-H,C#CC1CCC(C([CH2])C)CC1 + [H],424.5
C-C,[C]#C + CC(C)C1CC[CH]CC1,521.9
C-H,[C]#CC1CCC(C(C)C)CC1 + [H],556.3

C#CC1CCC(C(N)=O)CC1:

bond,radicals formed,enthalpy of homolysis (kJ/mol)
C-C,C#CC1CC[CH]CC1 + N[C]=O,361.7
C-H,C#C[C]1CCC(C(N)=O)CC1 + [H],366.9
C-H,C#CC1CC[C](C(N)=O)CC1 + [H],388.3
C-N,C#CC1CCC([C]=O)CC1 + [NH2],412.2
C-H,C#CC1C[CH]C(C(N)=O)CC1 + [H],417.2
C-H,C#CC1[CH]CC(C(N)=O)CC1 + [H],418.0
N-H,C#CC1CCC(C([NH])=O)CC1 + [H],468.1
C-C,[C]#C + NC(=O)C1CC[CH]CC1,521.8
C-H,[C]#CC1CCC(C(N)=O)CC1 + [H],556.7

C#CC1CCC(CC)CC1:

bond,radicals formed,enthalpy of homolysis (kJ/mol)
C-H,C#C[C]1CCC(CC)CC1 + [H],365.5
C-C,C#CC1CC[CH]CC1 + [CH2]C,368.0
C-C,C#CC1CCC([CH2])CC1 + [CH3],373.1
C-H,C#CC1CC[C](CC)CC1 + [H],408.1
C-H,C#CC1CCC([CH]C)CC1 + [H],412.7
C-H,C#CC1C[CH]C(CC)CC1 + [H],414.8
C-H,C#CC1[CH]CC(CC)CC1 + [H],418.0
C-H,C#CC1CCC(C[CH2])CC1 + [H],424.4
C-C,[C]#C + CCC1CC[CH]CC1,521.7
C-H,[C]#CC1CCC(CC)CC1 + [H],556.5

C#CC1CCC(N)CC1:

bond,radicals formed,enthalpy of homolysis (kJ/mol)
C-N,C#CC1CC[CH]CC1 + [NH2],363.7
C-H,C#C[C]1CCC(N)CC1 + [H],366.2
C-H,C#CC1CC[C](N)CC1 + [H],381.7
C-H,C#CC1[CH]CC(N)CC1 + [H],418.4
C-H,C#CC1C[CH]C(N)CC1 + [H],418.5
N-H,C#CC1CCC([NH])CC1 + [H],422.8
C-C,[C]#C + NC1CC[CH]CC1,521.6
C-H,[C]#CC1CCC(N)CC1 + [H],556.7

C#CC1CCC(NC(C)=O)CC1:

bond,radicals formed,enthalpy of homolysis (kJ/mol)
C-H,C#C[C]1CCC(NC(C)=O)CC1 + [H],366.3
C-C,C#CC1CCC(N[C]=O)CC1 + [CH3],368.6
C-H,C#CC1CC[C](NC(C)=O)CC1 + [H],399.2
C-N,C#CC1CC[CH]CC1 + CC([NH])=O,404.5
C-N,C#CC1CCC([NH])CC1 + C[C]=O,407.0
C-H,C#CC1CCC(NC([CH2])=O)CC1 + [H],412.4
C-H,C#CC1[CH]CC(NC(C)=O)CC1 + [H],420.2
C-H,C#CC1C[CH]C(NC(C)=O)CC1 + [H],421.1
N-H,C#CC1CCC([N]C(C)=O)CC1 + [H],449.3
C-C,[C]#C + CC(=O)NC1CC[CH]CC1,521.3
C-H,[C]#CC1CCC(NC(C)=O)CC1 + [H],555.4